Bond dissociation enthalpy by substituent, computed (gas phase, 298.15 K, ±2 kJ/mol)

{"substituent": "nitro", "molecule": "NC(C(=O)NCF)[N+](=O)[O-]", "product": "NC(C(=O)[N]CF)[N+](=O)[O-] + [H]", "bond_dissociation_enthalpy_kj_per_mol": 463.3}
{"substituent": "methylsulfonyl", "molecule": "CS(=O)(=O)C(N)C(=O)NCF", "product": "CS(=O)(=O)C(N)C(=O)[N]CF + [H]", "bond_dissociation_enthalpy_kj_per_mol": 469.6}
{"substituent": "ethyl", "molecule": "CCC(N)C(=O)NCF", "product": "CCC(N)C(=O)[N]CF + [H]", "bond_dissociation_enthalpy_kj_per_mol": 469.9}
{"substituent": "carboxy", "molecule": "NC(C(=O)O)C(=O)NCF", "product": "NC(C(=O)O)C(=O)[N]CF + [H]", "bond_dissociation_enthalpy_kj_per_mol": 470.9}
{"substituent": "acetyl", "molecule": "CC(=O)C(N)C(=O)NCF", "product": "CC(=O)C(N)C(=O)[N]CF + [H]", "bond_dissociation_enthalpy_kj_per_mol": 471.3}